Relaxed molecules, computed positions (Å). Atoms in no particular order

atom x y z
C1 -3.231 0.518 0.856
H2 3.361 -0.564 -0.895
H3 1.307 0.791 -0.949
H4 -0.290 2.855 -1.584
H5 -0.682 -2.108 1.471
C6 2.522 -2.115 0.327
C7 0.174 -0.564 0.265
C8 -2.145 2.125 -0.481
N9 -1.037 1.396 -0.455
H10 4.399 -2.764 -0.496
C11 3.782 -2.930 0.385
C12 -3.302 1.717 0.176
C13 1.325 -0.139 -0.402
H14 -2.320 4.240 -0.582
H15 3.559 -3.992 0.456
N16 -2.123 -0.227 0.896
H17 -4.085 0.128 1.393
C18 0.208 -1.775 0.961
H19 -2.850 3.394 -2.034
H20 -4.206 2.308 0.155
C21 2.480 -0.907 -0.370
C22 1.367 -2.536 0.986
H23 1.375 -3.475 1.525
H24 4.375 -2.657 1.260
C25 -1.063 0.243 0.235
C26 -2.078 3.415 -1.259
O27 -0.821 3.622 -1.839

Bonds of each atom but hydrogen, with their lengths:
C1: C12 1.380, N16 1.336, H17 1.082
C6: C11 1.502, C21 1.395, C22 1.395
C7: C13 1.397, C18 1.397, C25 1.477
C8: N9 1.327, C12 1.392, C26 1.508
N9: C8 1.327, C25 1.344
C11: C6 1.502, H10 1.088, H15 1.087, H24 1.092
C12: C1 1.380, C8 1.392, H20 1.080
C13: H3 1.079, C7 1.397, C21 1.387
N16: C1 1.336, C25 1.335
C18: H5 1.078, C7 1.397, C22 1.387
C21: H2 1.081, C6 1.395, C13 1.387
C22: C6 1.395, C18 1.387, H23 1.083
C25: C7 1.477, N9 1.344, N16 1.335
C26: C8 1.508, H14 1.094, H19 1.094, O27 1.400
O27: H4 0.967, C26 1.400

Aromatic bonds: C1:C12, C1:N16, C6:C21, C6:C22, C7:C13, C7:C18, C8:N9, C8:C12, N9:C25, C13:C21, N16:C25, C18:C22

SMILES: Cc1ccc(-c2nccc(CO)n2)cc1

Atoms in the order of the SMILES: C11, C6, C22, C18, C7, C25, N16, C1, C12, C8, C26, O27, N9, C13, C21

---

atom x y z
C1 0.729 -0.558 -0.989
H2 1.075 2.416 0.746
H3 -1.112 0.284 0.756
C4 1.338 -2.878 -0.649
H5 -0.074 -4.339 -1.346
C6 -0.746 -2.333 -1.716
C7 1.026 0.906 -0.803
H8 2.043 -3.613 -0.284
H9 1.329 0.780 1.325
C10 -0.738 1.275 1.013
H11 2.078 1.097 -1.022
C12 0.149 -3.286 -1.246
C13 -0.458 -0.978 -1.588
H14 0.437 1.491 -1.509
C15 1.622 -1.523 -0.522
O16 -2.081 2.057 -0.808
F17 -2.230 1.441 2.822
H18 -1.671 -2.643 -2.184
H19 2.552 -1.209 -0.063
H20 -0.402 0.704 3.090
C21 -1.539 2.301 0.243
F22 -0.432 2.681 2.886
C23 -0.910 1.464 2.499
C24 0.744 1.383 0.626
H25 -1.162 -0.236 -1.945
H26 -1.566 3.316 0.670

Bonds of each atom but hydrogen, with their lengths:
C1: C7 1.505, C13 1.394, C15 1.395
C4: H8 1.082, C12 1.392, C15 1.390
C6: C12 1.389, C13 1.391, H18 1.082
C7: C1 1.505, H11 1.091, H14 1.090, C24 1.533
C10: H3 1.090, C21 1.512, C23 1.508, C24 1.535
C12: C4 1.392, H5 1.081, C6 1.389
C13: C1 1.394, C6 1.391, H25 1.083
C15: C1 1.395, C4 1.390, H19 1.084
O16: C21 1.207
F17: C23 1.359
C21: C10 1.512, O16 1.207, H26 1.101
F22: C23 1.364
C23: C10 1.508, F17 1.359, H20 1.089, F22 1.364
C24: H2 1.091, C7 1.533, H9 1.093, C10 1.535

Double bond: O16=C21
Aromatic bonds: C1:C13, C1:C15, C4:C12, C4:C15, C6:C12, C6:C13

C10 [C@@H]: H3, C24, C23 clockwise seen from C21

SMILES: O=C[C@@H](CCc1ccccc1)C(F)F

Atoms in the order of the SMILES: O16, C21, C10, C24, C7, C1, C13, C6, C12, C4, C15, C23, F22, F17

---

atom x y z
N1 0.028 -0.760 1.373
C2 -0.049 2.494 -0.277
H3 0.829 2.804 -0.840
C4 -0.005 -0.080 -0.796
F5 -0.057 3.189 0.921
F6 -1.005 -3.258 0.293
H7 -0.002 1.131 2.123
C8 -0.018 1.032 0.018
F9 1.142 -3.217 0.247
C10 0.024 -1.156 0.107
H11 -0.948 2.766 -0.829
N12 0.004 0.574 1.288
C13 0.046 -2.613 -0.216
F14 0.021 -2.789 -1.543
H15 -0.013 -0.117 -1.870

Bonds of each atom but hydrogen, with their lengths:
N1: C10 1.326, N12 1.337
C2: H3 1.088, F5 1.385, C8 1.492, H11 1.089
C4: C8 1.378, C10 1.405, H15 1.075
F5: C2 1.385
F6: C13 1.334
C8: C2 1.492, C4 1.378, N12 1.350
F9: C13 1.334
C10: N1 1.326, C4 1.405, C13 1.493
N12: N1 1.337, H7 1.004, C8 1.350
C13: F6 1.334, F9 1.334, C10 1.493, F14 1.339
F14: C13 1.339

Aromatic bonds: N1:C10, N1:N12, C4:C8, C4:C10, C8:N12

SMILES: FCc1cc(C(F)(F)F)n[nH]1

Atoms in the order of the SMILES: F5, C2, C8, C4, C10, C13, F14, F6, F9, N1, N12

---

atom x y z
O1 0.401 -0.180 0.676
F2 2.064 -1.351 -0.214
B3 -0.291 0.192 -0.457
H4 -2.154 1.298 -0.498
C5 -1.086 1.521 -0.415
C6 1.103 -1.333 0.706
H7 -0.850 2.137 -1.284
H8 -0.252 -0.531 -1.400
F9 0.325 -2.393 0.500
F10 1.665 -1.458 1.895
H11 -0.924 2.098 0.492

Bonds of each atom but hydrogen, with their lengths:
O1: B3 1.379, C6 1.350
F2: C6 1.331
B3: O1 1.379, C5 1.549, H8 1.189
C5: B3 1.549, H4 1.094, H7 1.091, H11 1.087
C6: O1 1.350, F2 1.331, F9 1.331, F10 1.321
F9: C6 1.331
F10: C6 1.321

SMILES: CBOC(F)(F)F

Atoms in the order of the SMILES: C5, B3, O1, C6, F10, F2, F9

---

atom x y z
C1 0.422 0.726 -0.537
H2 2.336 0.638 -1.479
C3 -1.796 1.217 0.306
F4 -4.219 -0.795 -1.414
H5 3.188 -1.537 -0.214
H6 -2.455 1.832 0.903
H7 -1.868 -1.480 -1.743
F8 -4.516 0.894 -0.109
H9 2.047 2.103 -0.555
H10 1.449 -1.457 2.303
C11 2.014 -1.873 1.479
H12 -0.043 2.345 0.791
H13 0.544 -0.965 -1.849
C14 -2.307 0.142 -0.410
C15 -0.110 -0.352 -1.245
H16 2.146 0.746 1.571
H17 3.651 0.785 0.657
C18 2.624 0.409 0.649
C19 -3.764 -0.195 -0.309
H20 2.046 -2.949 1.391
C21 2.640 -1.085 0.606
C22 -0.440 1.502 0.239
C23 -1.466 -0.646 -1.185
F24 -4.015 -1.027 0.713
C25 1.894 1.023 -0.558

Bonds of each atom but hydrogen, with their lengths:
C1: C15 1.395, C22 1.395, C25 1.502
C3: H6 1.081, C14 1.389, C22 1.387
F4: C19 1.337
F8: C19 1.338
C11: H10 1.082, H20 1.080, C21 1.332
C14: C3 1.389, C19 1.499, C23 1.389
C15: C1 1.395, H13 1.081, C23 1.389
C18: H16 1.092, H17 1.094, C21 1.495, C25 1.538
C19: F4 1.337, F8 1.338, C14 1.499, F24 1.342
C21: H5 1.085, C11 1.332, C18 1.495
C22: C1 1.395, C3 1.387, H12 1.083
C23: H7 1.081, C14 1.389, C15 1.389
F24: C19 1.342
C25: C1 1.502, H2 1.092, H9 1.091, C18 1.538

Double bond: C11=C21
Aromatic bonds: C1:C15, C1:C22, C3:C14, C3:C22, C14:C23, C15:C23

SMILES: C=CCCc1ccc(C(F)(F)F)cc1

Atoms in the order of the SMILES: C11, C21, C18, C25, C1, C22, C3, C14, C19, F8, F24, F4, C23, C15

---

atom x y z
C1 0.317 2.604 -0.383
H2 0.759 3.010 0.527
H3 -0.706 0.876 -1.077
H4 -2.072 1.848 0.728
C5 -0.551 -1.754 -0.501
C6 2.115 0.524 0.539
F7 0.303 -3.946 -0.329
H8 -1.400 -1.151 -0.787
H9 2.416 1.553 0.671
C10 -0.205 1.192 -0.157
F11 -1.075 -3.526 -1.931
H12 -1.628 0.199 1.178
H13 -0.775 1.564 1.892
H14 1.394 -1.922 0.220
C15 0.885 0.184 0.126
C16 -1.237 1.193 0.976
F17 -1.787 -3.646 0.095
H18 2.851 -0.238 0.755
C19 0.594 -1.241 -0.042
H20 1.069 2.634 -1.171
H21 -0.504 3.259 -0.668
C22 -0.764 -3.218 -0.662

Bonds of each atom but hydrogen, with their lengths:
C1: H2 1.090, C10 1.522, H20 1.090, H21 1.088
C5: H8 1.080, C19 1.336, C22 1.488
C6: H9 1.080, C15 1.341, H18 1.081
F7: C22 1.334
C10: C1 1.522, H3 1.094, C15 1.511, C16 1.533
F11: C22 1.342
C15: C6 1.341, C10 1.511, C19 1.464
C16: H4 1.090, C10 1.533, H12 1.087, H13 1.091
F17: C22 1.343
C19: C5 1.336, H14 1.083, C15 1.464
C22: C5 1.488, F7 1.334, F11 1.342, F17 1.343

Double bonds: C5=C19, C6=C15

C19=C5 E: C15 and C22 on opposite sides

SMILES: C=C(/C=C/C(F)(F)F)C(C)C

Atoms in the order of the SMILES: C6, C15, C19, C5, C22, F17, F11, F7, C10, C16, C1

---

atom x y z
C1 -2.063 0.879 1.092
H2 -3.382 3.037 1.771
C3 1.031 -0.586 -0.320
H4 2.651 0.022 0.946
O5 -3.750 2.826 0.914
O6 0.107 0.152 0.514
H7 0.713 -0.480 -1.355
H8 0.053 -2.480 -0.064
H9 1.760 -2.589 -0.510
O10 -3.634 1.376 -0.884
H11 -1.458 1.465 1.782
H12 -2.602 0.137 1.691
C13 -1.182 0.104 0.164
C14 4.267 -0.953 -1.649
C15 2.370 0.106 -0.105
H16 -3.163 0.595 -1.202
C17 1.036 -2.041 0.090
B18 -3.182 1.731 0.335
H19 5.022 -1.372 -2.266
O20 -1.586 -0.500 -0.807
H21 1.312 -2.132 1.140
C22 3.418 -0.467 -0.944
H23 2.262 1.167 -0.330

Bonds of each atom but hydrogen, with their lengths:
C1: H11 1.089, H12 1.095, C13 1.496, B18 1.597
C3: O6 1.447, H7 1.088, C15 1.523, C17 1.512
O5: H2 0.956, B18 1.363
O6: C3 1.447, C13 1.337
O10: H16 0.966, B18 1.348
C13: C1 1.496, O6 1.337, O20 1.213
C14: H19 1.061, C22 1.206
C15: C3 1.523, H4 1.091, C22 1.460, H23 1.090
C17: C3 1.512, H8 1.088, H9 1.088, H21 1.089
B18: C1 1.597, O5 1.363, O10 1.348
O20: C13 1.213
C22: C14 1.206, C15 1.460

Double bond: C13=O20
Triple bond: C14#C22

C3 [C@@H]: H7, C17, O6 clockwise seen from C15

SMILES: C#CC[C@@H](C)OC(=O)CB(O)O

Atoms in the order of the SMILES: C14, C22, C15, C3, C17, O6, C13, O20, C1, B18, O5, O10

---

atom x y z
N1 0.986 -0.985 -0.111
O2 -0.191 -1.177 1.804
H3 -1.864 0.458 2.081
N4 -0.721 0.523 0.373
H5 1.492 -1.796 0.204
C6 1.333 -0.441 -1.316
C7 -0.017 -0.567 0.775
H8 2.541 -0.719 -2.701
C9 -1.766 1.031 1.166
F10 -2.931 1.003 0.478
H11 -0.490 0.955 -0.514
O12 2.336 -1.146 -1.860
F13 -1.538 2.333 1.456
O14 0.832 0.528 -1.836

Bonds of each atom but hydrogen, with their lengths:
N1: H5 1.006, C6 1.367, C7 1.402
O2: C7 1.209
N4: C7 1.358, C9 1.407, H11 1.013
C6: N1 1.367, O12 1.341, O14 1.208
C7: N1 1.402, O2 1.209, N4 1.358
C9: H3 1.084, N4 1.407, F10 1.353, F13 1.353
F10: C9 1.353
O12: C6 1.341, H8 0.965
F13: C9 1.353
O14: C6 1.208

Double bonds: O2=C7, C6=O14

SMILES: O=C(O)NC(=O)NC(F)F

Atoms in the order of the SMILES: O14, C6, O12, N1, C7, O2, N4, C9, F10, F13